Distorted molecules: calculated positions (Å) and forces (eV/Å, ±0.009); atoms in the order of the SMILES, hydrogens last

C/N=C(/CCCl)SC:

Energy above the relaxed shape: 0.180 eV

| atom | x (Å) | y (Å) | z (Å) | Fx (eV/Å) | Fy (eV/Å) | Fz (eV/Å) |
| --- | --- | --- | --- | --- | --- | --- |
| C1 | 2.245 | 1.406 | 0.688 | 0.323 | -1.180 | 0.413 |
| N2 | 1.137 | 0.508 | 1.005 | -0.985 | -0.039 | -1.150 |
| C3 | 0.279 | 0.246 | 0.063 | 1.213 | -0.274 | 1.407 |
| C4 | -0.862 | -0.706 | 0.381 | -0.336 | 1.925 | -0.013 |
| C5 | -0.840 | -1.142 | 1.822 | -0.087 | -2.029 | -1.432 |
| Cl6 | -2.276 | -2.239 | 2.085 | 0.498 | 0.453 | 0.080 |
| S7 | 0.484 | 0.865 | -1.578 | -0.211 | 0.135 | 0.137 |
| C8 | -0.889 | 0.114 | -2.477 | 0.664 | -0.143 | -0.318 |
| H9 | 2.853 | 1.530 | 1.593 | -0.141 | 0.013 | -0.421 |
| H10 | 1.880 | 2.345 | 0.355 | -0.337 | 1.062 | -0.228 |
| H11 | 2.858 | 0.997 | -0.128 | 0.007 | 0.004 | 0.227 |
| H12 | -1.804 | -0.166 | 0.145 | 0.362 | -0.417 | 0.256 |
| H13 | -0.813 | -1.529 | -0.281 | 0.002 | -1.013 | -0.607 |
| H14 | 0.049 | -1.732 | 2.025 | -0.106 | 0.006 | 0.104 |
| H15 | -0.884 | -0.340 | 2.473 | -0.299 | 1.422 | 1.341 |
| H16 | -0.733 | -0.955 | -2.544 | -0.153 | -0.171 | 0.051 |
| H17 | -0.806 | 0.515 | -3.481 | -0.065 | 0.106 | -0.095 |
| H18 | -1.854 | 0.351 | -2.075 | -0.352 | 0.141 | 0.247 |

C=C/C=C/C=C/C1CC1:

Energy above the relaxed shape: 0.267 eV

| atom | x (Å) | y (Å) | z (Å) | Fx (eV/Å) | Fy (eV/Å) | Fz (eV/Å) |
| --- | --- | --- | --- | --- | --- | --- |
| C1 | 1.579 | -3.032 | 3.264 | 0.591 | -0.734 | -0.910 |
| C2 | 0.930 | -1.936 | 2.904 | -2.061 | 1.748 | 1.250 |
| C3 | 0.863 | -1.329 | 1.576 | 0.001 | -0.605 | 0.479 |
| C4 | 0.116 | -0.248 | 1.264 | 1.175 | -0.666 | -0.923 |
| C5 | 0.136 | 0.318 | -0.085 | -1.303 | 0.815 | 1.692 |
| C6 | -0.584 | 1.424 | -0.373 | 0.851 | -1.156 | -0.020 |
| C7 | -0.653 | 2.014 | -1.686 | -0.154 | 1.138 | -1.971 |
| C8 | -1.735 | 1.598 | -2.690 | 0.300 | -1.502 | 0.767 |
| C9 | -0.291 | 1.267 | -2.947 | 0.310 | 0.123 | -0.128 |
| H10 | 2.140 | -3.567 | 2.498 | 0.059 | -0.004 | 0.316 |
| H11 | 1.530 | -3.460 | 4.247 | -0.007 | 0.047 | 0.208 |
| H12 | 0.271 | -1.436 | 3.697 | 1.045 | -0.564 | -1.146 |
| H13 | 1.415 | -1.870 | 0.811 | 0.054 | 0.260 | -0.144 |
| H14 | -0.441 | 0.229 | 2.038 | -0.422 | 0.405 | 0.361 |
| H15 | 0.737 | -0.167 | -0.804 | 0.539 | -0.435 | -0.781 |
| H16 | -1.143 | 1.889 | 0.402 | -0.429 | 0.314 | 0.595 |
| H17 | -0.430 | 3.087 | -1.777 | -0.116 | -0.464 | 0.352 |
| H18 | -2.203 | 2.335 | -3.301 | -0.268 | 0.342 | -0.173 |
| H19 | -2.333 | 0.717 | -2.397 | 0.176 | 0.813 | -0.167 |
| H20 | 0.059 | 0.247 | -2.888 | -0.307 | -0.093 | 0.189 |
| H21 | 0.218 | 1.799 | -3.739 | -0.033 | 0.218 | 0.154 |